**Calculated geometry and vibrations (gas phase, Å, at the energy minimum)**

**CCc1ccc(NN)c2cc(Cl)ncc12, C11H12ClN3**

Frequencies (harmonic, cm-1): 68, 75, 100, 110, 151, 182, 192, 206, 261, 298, 314, 350, 364, 406, 423, 436, 473, 518, 520, 576, 626, 637, 660, 697, 736, 792, 798, 806, 845, 872, 878, 938, 945, 954, 962, 1026, 1065, 1093, 1099, 1140, 1167, 1202, 1246, 1272, 1296, 1312, 1329, 1344, 1362, 1370, 1414, 1416, 1457, 1467, 1497, 1504, 1505, 1519, 1538, 1618, 1637, 1663, 1692, 3040, 3046, 3084, 3120, 3121, 3172, 3184, 3205, 3220, 3442, 3561, 3603
Zero-point energy: 569.5 kJ/mol
Entropy at 298.15 K (vibrations below 60 cm^-1 counted as 60): 481.1 J/(mol K)
Rotational constants (GHz): 0.603, 0.445, 0.263

27
CCc1ccc(NN)c2cc(Cl)ncc12
H -0.0748 1.9867 -2.9116
C 0.4881 -1.5576 3.1022
C 0.2373 -1.1601 0.6223
H 0.7013 -3.0139 1.5334
C 1.3325 -1.2033 -0.1995
C 0.6232 0.7245 -1.4928
C -0.5213 0.8317 -0.6384
C -0.7129 -0.1180 0.3956
N 1.7267 1.4310 -3.5281
H 1.7454 0.4435 -3.7671
Cl -3.7510 3.1128 -0.1001
H 2.6432 1.6847 -3.1853
H -1.3757 2.6441 -1.5102
C -1.8814 0.0214 1.1821
H 1.5336 -1.2528 3.0828
H 2.4132 -0.3726 -1.8652
H -0.1071 -0.6792 3.3487
H -0.9472 -2.5063 1.7986
N 0.7895 1.6713 -2.5047
H -2.0788 -0.6867 1.9762
C -2.5621 1.8645 0.0632
H 0.3592 -2.2895 3.8986
C -1.4806 1.8564 -0.7808
C 1.5304 -0.2787 -1.2503
H 2.0743 -1.9776 -0.0509
C 0.0809 -2.1438 1.7502
N -2.7862 0.9674 1.0310

**CCc1ccc(O)c(N[C@@H](CCO)C(=O)O)c1, C12H17NO4**

Frequencies (harmonic, cm-1): 24, 28, 42, 47, 86, 104, 118, 155, 167, 195, 222, 233, 268, 296, 298, 346, 389, 397, 452, 466, 492, 499, 533, 582, 594, 625, 648, 660, 717, 730, 742, 755, 783, 796, 816, 844, 856, 888, 918, 947, 961, 963, 983, 1004, 1080, 1092, 1110, 1129, 1137, 1145, 1180, 1192, 1229, 1245, 1266, 1274, 1277, 1302, 1320, 1326, 1356, 1363, 1373, 1376, 1391, 1393, 1411, 1452, 1481, 1484, 1494, 1503, 1509, 1513, 1535, 1562, 1642, 1668, 1822, 3033, 3035, 3037, 3040, 3078, 3080, 3093, 3103, 3113, 3118, 3154, 3175, 3205, 3535, 3558, 3646, 3766
Zero-point energy: 748.1 kJ/mol
Entropy at 298.15 K (vibrations below 60 cm^-1 counted as 60): 550.2 J/(mol K)
Rotational constants (GHz): 0.675, 0.323, 0.247

34
CCc1ccc(O)c(N[C@@H](CCO)C(=O)O)c1
C -1.0345 -0.3177 1.0540
C 0.9201 1.9389 -2.7207
O 0.6530 -1.8507 -1.8337
H 0.0733 2.6288 -2.7714
H -1.0461 1.4077 -0.7648
H 0.7942 3.3775 1.0088
H -0.3403 0.3672 3.9622
H -1.0856 -0.5228 5.2931
C 0.8936 1.2246 -1.3663
C 1.3882 2.1710 -0.2878
H 1.8335 2.5288 -2.8062
H 0.3009 -1.2372 -2.5024
C -0.6536 -0.6214 4.2978
H -0.5083 -3.4433 2.2036
C -0.4983 -2.5932 1.5339
C 0.8738 0.9553 -3.8795
H 1.8017 0.3804 -3.9053
H -1.9848 -2.2010 3.6862
C 0.0830 -1.6564 -0.6144
H -0.7536 0.3129 -3.0363
H 0.4960 -3.6629 -0.0537
C 0.0719 -2.7245 0.2740
H 1.6050 0.3993 -1.3892
O 2.5452 2.4116 -0.0754
C -1.0737 -1.3917 1.9400
C -0.4602 -0.4289 -0.2086
H -1.4530 0.6384 1.3495
N -0.4452 0.6731 -1.1162
C -1.6561 -1.2284 3.3177
H 0.2375 -1.2440 4.3698
H -2.5432 -0.5945 3.2661
O -0.2054 0.0276 -3.7833
H 0.7911 1.5013 -4.8203
O 0.3795 2.7741 0.3788

**CCc1ccc(OC(F)F)cc1S(=O)(=O)Nc1nnsn1, C10H10F2N4O3S2**

Frequencies (harmonic, cm-1): 18, 26, 41, 50, 69, 85, 100, 110, 112, 140, 189, 216, 236, 245, 266, 301, 304, 337, 354, 369, 395, 422, 433, 478, 493, 535, 545, 564, 579, 606, 625, 642, 651, 721, 743, 748, 774, 785, 797, 826, 853, 860, 903, 911, 950, 981, 987, 1042, 1068, 1088, 1095, 1110, 1151, 1161, 1188, 1201, 1212, 1229, 1262, 1286, 1310, 1338, 1347, 1355, 1402, 1408, 1412, 1423, 1426, 1446, 1500, 1507, 1517, 1536, 1558, 1621, 1658, 3044, 3055, 3109, 3112, 3129, 3142, 3181, 3213, 3237, 3592
Zero-point energy: 562.5 kJ/mol
Entropy at 298.15 K (vibrations below 60 cm^-1 counted as 60): 601.2 J/(mol K)
Rotational constants (GHz): 0.276, 0.233, 0.152

31
CCc1ccc(OC(F)F)cc1S(=O)(=O)Nc1nnsn1
O 1.0596 0.9230 2.3728
C -1.3270 -1.8482 0.3464
H -2.9680 -0.7362 1.9023
H 3.4569 -0.8644 -1.0895
H -1.7726 -2.9672 -1.4168
N -0.5351 4.2737 0.6800
C 0.6841 -0.6009 -1.1830
F -4.1191 -2.3277 2.2587
H 1.5659 3.0156 0.0728
C -2.9040 -1.8112 2.0685
C 3.0196 -0.8241 -2.0842
C -0.3592 2.9703 0.7256
H 2.8129 -1.8418 -2.4145
C -0.5156 -0.8952 0.9347
H 3.7502 -0.3872 -2.7633
O 2.7630 0.9456 0.5712
H 1.9649 1.0256 -1.7655
N -1.4099 2.1937 1.1378
N -2.4336 2.9315 1.4282
H -0.6222 -0.6096 1.9689
H 1.3274 0.0604 -3.0804
S -2.0594 4.5160 1.1683
N 0.8227 2.3804 0.3259
C 0.4683 -0.2781 0.1600
S 1.4028 0.9612 0.9938
O -2.3526 -2.4814 1.0103
C -1.1316 -2.2157 -0.9795
F -2.1917 -2.0354 3.1927
C -0.1372 -1.5992 -1.7180
H 0.0026 -1.8812 -2.7534
C 1.7376 0.0077 -2.0708

**CCc1ccc(P(C)C)cc1C#N, C11H14NP**

Frequencies (harmonic, cm-1): 27, 59, 69, 110, 117, 152, 174, 200, 205, 223, 246, 253, 307, 353, 377, 388, 405, 467, 524, 567, 612, 657, 694, 725, 738, 763, 797, 826, 855, 872, 891, 922, 925, 969, 987, 992, 1074, 1091, 1112, 1153, 1210, 1244, 1274, 1293, 1318, 1330, 1342, 1360, 1413, 1417, 1465, 1468, 1477, 1479, 1497, 1507, 1512, 1525, 1601, 1641, 2276, 3030, 3032, 3041, 3053, 3095, 3117, 3118, 3123, 3126, 3130, 3131, 3174, 3183, 3189
Zero-point energy: 580.6 kJ/mol
Entropy at 298.15 K (vibrations below 60 cm^-1 counted as 60): 498.0 J/(mol K)
Rotational constants (GHz): 1.297, 0.400, 0.344

27
CCc1ccc(P(C)C)cc1C#N
N -2.6359 0.2078 2.5669
H 0.4634 -3.1337 -1.9345
H -0.0760 -1.5418 1.1116
H 3.4402 -3.2326 0.8530
H -2.6396 2.5977 -1.5477
H -3.5183 3.4962 -0.3058
C -2.8524 2.6529 -0.4806
H -1.0578 3.7354 0.0349
P 2.2352 -1.9292 -0.7904
H 0.5305 2.6562 -1.4105
H 2.0137 0.7375 -1.8514
C 2.8204 -2.3377 0.9032
C -1.5593 2.8104 0.3194
H -3.3767 1.7433 -0.1909
C 1.0880 -0.5491 -0.4117
C 0.0752 -0.6344 0.5417
H 1.5910 -4.2318 -1.1367
C -0.6219 1.6602 0.0874
H 2.0011 -2.5160 1.6006
C 1.0351 -3.3013 -1.0233
C 0.3941 1.7347 -0.8597
H -1.7959 2.8826 1.3814
C -1.8000 0.3165 1.7720
H 0.3463 -3.4055 -0.1846
H 3.4341 -1.5206 1.2789
C -0.7669 0.4501 0.7842
C 1.2322 0.6522 -1.1074